## Effects of one substituent, computed (isolated molecules, 298.15 K, ±0.02 eV)

### Bond dissociation enthalpy

substituent	molecule	product	bond dissociation enthalpy (eV)
phenyl	NC(=O)CC#CCc1ccccc1	[C]#CCC(N)=O + [CH2]c1ccccc1	4.899
cyano	N#CCC#CCC(N)=O	[CH2]C#N + [C]#CCC(N)=O	4.962
dimethylamino	CN(C)CC#CCC(N)=O	[CH2]N(C)C + [C]#CCC(N)=O	5.053
amino	NCC#CCC(N)=O	[CH2]N + [C]#CCC(N)=O	5.069
methylthio	CSCC#CCC(N)=O	[CH2]SC + [C]#CCC(N)=O	5.091
mercapto	NC(=O)CC#CCS	[C]#CCC(N)=O + [CH2]S	5.101
formyl	NC(=O)CC#CCC=O	[C]#CCC(N)=O + [CH2]C=O	5.164
acetamido	CC(=O)NCC#CCC(N)=O	[CH2]NC(C)=O + [C]#CCC(N)=O	5.174
carboxy	NC(=O)CC#CCC(=O)O	[C]#CCC(N)=O + [CH2]C(=O)O	5.279
methoxycarbonyl	COC(=O)CC#CCC(N)=O	[CH2]C(=O)OC + [C]#CCC(N)=O	5.300
bromo	NC(=O)CC#CCBr	[C]#CCC(N)=O + [CH2]Br	5.325
nitro	NC(=O)CC#CC[N+](=O)[O-]	[C]#CCC(N)=O + [CH2][N+](=O)[O-]	5.336
carbamoyl	NC(=O)CC#CCC(N)=O	[CH2]C(N)=O + [C]#CCC(N)=O	5.342
methyl	CCC#CCC(N)=O	[CH2]C + [C]#CCC(N)=O	5.405
H	CC#CCC(N)=O	[CH3] + [C]#CCC(N)=O	5.466
trifluoromethyl	NC(=O)CC#CCC(F)(F)F	[C]#CCC(N)=O + [CH2]C(F)(F)F	5.472
hydroxymethyl	NC(=O)CC#CCCO	[C]#CCC(N)=O + [CH2]CO	5.498
tert-butyl	CC(C)(C)CC#CCC(N)=O	[CH2]C(C)(C)C + [C]#CCC(N)=O	5.509
benzyl	NC(=O)CC#CCCc1ccccc1	[C]#CCC(N)=O + [CH2]Cc1ccccc1	5.547
aminomethyl	NCCC#CCC(N)=O	[CH2]CN + [C]#CCC(N)=O	5.551

substituent	molecule	product	bond dissociation enthalpy (eV)
methylthio	CCCNC(=O)C(N)SC	[CH2]CC + CSC(N)C([NH])=O	4.219
bromo	CCCNC(=O)C(N)Br	[CH2]CC + [NH]C(=O)C(N)Br	4.220
tert-butyl	CCCNC(=O)C(N)C(C)(C)C	[CH2]CC + CC(C)(C)C(N)C([NH])=O	4.227
phenyl	CCCNC(=O)C(N)c1ccccc1	[CH2]CC + [NH]C(=O)C(N)c1ccccc1	4.239
cyclobutyl	CCCNC(=O)C(N)C1CCC1	[CH2]CC + [NH]C(=O)C(N)C1CCC1	4.245
fluoro	CCCNC(=O)C(N)F	[CH2]CC + [NH]C(=O)C(N)F	4.253
methyl	CCCNC(=O)C(C)N	[CH2]CC + CC(N)C([NH])=O	4.260
ethynyl	C#CC(N)C(=O)NCCC	C#CC(N)C([NH])=O + [CH2]CC	4.261
chloro	CCCNC(=O)C(N)Cl	[CH2]CC + [NH]C(=O)C(N)Cl	4.266
carbamoyl	CCCNC(=O)C(N)C(N)=O	[CH2]CC + [NH]C(=O)C(N)C(N)=O	4.299
mercapto	CCCNC(=O)C(N)S	[CH2]CC + [NH]C(=O)C(N)S	4.306
cyano	CCCNC(=O)C(N)C#N	[CH2]CC + N#CC(N)C([NH])=O	4.308
nitro	CCCNC(=O)C(N)[N+](=O)[O-]	[CH2]CC + [NH]C(=O)C(N)[N+](=O)[O-]	4.316
acetyl	CCCNC(=O)C(N)C(C)=O	[CH2]CC + CC(=O)C(N)C([NH])=O	4.317
2-oxopropyl	CCCNC(=O)C(N)CC(C)=O	[CH2]CC + CC(=O)CC(N)C([NH])=O	4.328
methylsulfonyl	CCCNC(=O)C(N)S(C)(=O)=O	[CH2]CC + CS(=O)(=O)C(N)C([NH])=O	4.349
aminomethyl	CCCNC(=O)C(N)CN	[CH2]CC + [NH]C(=O)C(N)CN	4.349
benzyl	CCCNC(=O)C(N)Cc1ccccc1	[CH2]CC + [NH]C(=O)C(N)Cc1ccccc1	4.355
hydroxy	CCCNC(=O)C(N)O	[CH2]CC + [NH]C(=O)C(N)O	4.358
acetamido	CCCNC(=O)C(N)NC(C)=O	[CH2]CC + CC(=O)NC(N)C([NH])=O	4.379

### Deprotonation enthalpy

substituent	molecule	product	deprotonation enthalpy (eV)
trifluoromethyl	FC(F)(F)c1cc(S)n[nH]1	FC(F)(F)c1cc(S)n[n-]1	14.443
carbamoyl	NC(=O)c1cc(S)n[nH]1	NC(=O)c1cc(S)n[n-]1	14.515
bromo	Sc1cc(Br)[nH]n1	Sc1cc(Br)[n-]n1	14.597
carboxy	O=C(O)c1cc(S)n[nH]1	O=C(O)c1cc(S)n[n-]1	14.622
fluoro	Fc1cc(S)n[nH]1	Fc1cc(S)n[n-]1	14.653
methoxycarbonyl	COC(=O)c1cc(S)n[nH]1	COC(=O)c1cc(S)n[n-]1	14.711
hydroxymethyl	OCc1cc(S)n[nH]1	OCc1cc(S)n[n-]1	14.740
phenyl	Sc1cc(-c2ccccc2)[nH]n1	Sc1cc(-c2ccccc2)[n-]n1	14.751
acetamido	CC(=O)Nc1cc(S)n[nH]1	CC(=O)Nc1cc(S)n[n-]1	14.753
vinyl	C=Cc1cc(S)n[nH]1	C=Cc1cc(S)n[n-]1	14.855
propargyl	C#CCc1cc(S)n[nH]1	C#CCc1cc(S)n[n-]1	14.930
tert-butyl	CC(C)(C)c1cc(S)n[nH]1	CC(C)(C)c1cc(S)n[n-]1	15.018
H	Sc1cc[nH]n1	Sc1cc[n-]n1	15.074